Bond lengths and angles, calculated (isolated molecules, atoms numbered as in the SMILES, hydrogens last):

**CN(C)c1ncc(C(=O)O)cn1**

bond: length (Å)
C1-N2: 1.449
N2-C3: 1.449
N2-C4: 1.351
C4:N5: 1.353
N5:C6: 1.321
C6:C7: 1.394
C7-C8: 1.466
C8=O9: 1.207
C8-O10: 1.352
C7:C11: 1.393
C11:N12: 1.323
N12:C4: 1.351
C1-H13: 1.083
C1-H14: 1.093
C1-H15: 1.088
C3-H16: 1.083
C3-H17: 1.088
C3-H18: 1.093
C6-H19: 1.083
O10-H20: 0.965
C11-H21: 1.082

angle: value (degrees)
C1-N2-C3: 116.3
C1-N2-C4: 120.8
C3-N2-C4: 120.7
N2-C4-N5: 117.1
N2-C4-N12: 117.2
N5-C4-N12: 125.7
C4-N5-C6: 116.1
N5-C6-C7: 123.1
C6-C7-C8: 120.0
C6-C7-C11: 115.9
C8-C7-C11: 124.1
C7-C8-O9: 125.0
C7-C8-O10: 112.7
O9-C8-O10: 122.3

**CN(C)c1ncc(C(F)(F)F)cn1**

bond: length (Å)
C1-N2: 1.451
N2-C3: 1.451
N2-C4: 1.351
C4:N5: 1.350
N5:C6: 1.324
C6:C7: 1.389
C7-C8: 1.488
C8-F9: 1.338
C8-F10: 1.343
C8-F11: 1.339
C7:C12: 1.390
C12:N13: 1.323
N13:C4: 1.351
C1-H14: 1.086
C1-H15: 1.093
C1-H16: 1.084
C3-H17: 1.084
C3-H18: 1.093
C3-H19: 1.086
C6-H20: 1.083
C12-H21: 1.083

angle: value (degrees)
C1-N2-C3: 118.4
C1-N2-C4: 119.5
C3-N2-C4: 119.7
N2-C4-N5: 117.1
N2-C4-N13: 117.2
N5-C4-N13: 125.8
C4-N5-C6: 116.2
N5-C6-C7: 122.8
C6-C7-C8: 122.0
C6-C7-C12: 116.3
C8-C7-C12: 121.7
C7-C8-F9: 111.8
C7-C8-F10: 112.4
C7-C8-F11: 111.7

**CN(C)c1ncc(C(N)=O)cn1**

bond: length (Å)
C1-N2: 1.449
N2-C3: 1.449
N2-C4: 1.354
C4:N5: 1.352
N5:C6: 1.321
C6:C7: 1.396
C7-C8: 1.482
C8-N9: 1.368
C8=O10: 1.218
C7:C11: 1.390
C11:N12: 1.326
N12:C4: 1.348
C1-H13: 1.093
C1-H14: 1.083
C1-H15: 1.088
C3-H16: 1.088
C3-H17: 1.094
C3-H18: 1.083
C6-H19: 1.082
N9-H20: 1.005
N9-H21: 1.002
C11-H22: 1.085

angle: value (degrees)
C1-N2-C3: 116.5
C1-N2-C4: 120.3
C3-N2-C4: 120.2
N2-C4-N5: 117.1
N2-C4-N12: 117.3
N5-C4-N12: 125.5
C4-N5-C6: 116.2
N5-C6-C7: 123.4
C6-C7-C8: 119.1
C6-C7-C11: 115.2
C8-C7-C11: 125.6
C7-C8-N9: 116.4
C7-C8-O10: 121.8
N9-C8-O10: 121.8